Conformers (calculated, isolated molecules, atoms numbered as in the SMILES, hydrogens last, ±0.4 kJ/mol)

CN(c1ccccc1O)[C@@]12CCCS[C@@H]1CCC[C@@H]([N+](=O)[O-])CO2:

conformer,shape,relative energy (kJ/mol)
1,C1-N2-C3-C4 44°; C7-C8-O9-H32 170°; C1-N2-C10-C11 -143°; C18-C19-N20-O21 73°; N2 on C10 axial; O24 on C10 equatorial; C16 on C15 axial; hydrogen bond O9-H···O24 1.75 Å,0.0
2,C1-N2-C3-C4 69°; C7-C8-O9-H32 168°; C1-N2-C10-C11 -164°; C18-C19-N20-O21 -99°; N2 on C10 axial; O24 on C10 equatorial; C16 on C15 axial; hydrogen bond O9-H···O24 1.70 Å,0.8
3,C1-N2-C3-C4 43°; C7-C8-O9-H32 -179°; C1-N2-C10-C11 42°; C18-C19-N20-O21 69°; N2 on C10 axial; O24 on C10 equatorial; C16 on C15 axial,10.4
4,C1-N2-C3-C4 85°; C7-C8-O9-H32 175°; C1-N2-C10-C11 74°; C18-C19-N20-O21 64°; N2 on C10 axial; O24 on C10 equatorial; C16 on C15 axial,13.9

CN(c1ccccc1O)[C@@]12CCCS[C@H]1CCC[C@H]([N+](=O)[O-])CO2:

conformer,shape,relative energy (kJ/mol)
1,C1-N2-C3-C4 -88°; C7-C8-O9-H32 -175°; C1-N2-C10-C11 -177°; C18-C19-N20-O21 -69°; N2 on C10 axial; O24 on C10 equatorial; C16 on C15 equatorial,0.0
2,C1-N2-C3-C4 63°; C7-C8-O9-H32 170°; C1-N2-C10-C11 45°; C18-C19-N20-O21 -70°; N2 on C10 axial; O24 on C10 equatorial; C16 on C15 equatorial,0.5
3,C1-N2-C3-C4 59°; C7-C8-O9-H32 175°; C1-N2-C10-C11 53°; C18-C19-N20-O21 106°,15.3
4,C1-N2-C3-C4 93°; C7-C8-O9-H32 172°; C1-N2-C10-C11 174°; C18-C19-N20-O21 -78°; hydrogen bond O9-H···O24 1.71 Å,21.8
5,C1-N2-C3-C4 51°; C7-C8-O9-H32 176°; C1-N2-C10-C11 42°; C18-C19-N20-O21 158°; N2 on C10 axial; O24 on C10 equatorial; C16 on C15 equatorial,23.7